Isomers, calculated (gas phase, 298.15 K)

**C2H3BrN2O2 (±0.007 eV)**

| isomer | ΔH relative to the lowest isomer listed (eV) |
| --- | --- |
| O=[N+]([O-])[C@@H]1N[C@H]1Br | 0.000 |
| O=[N+]([O-])[C@@H]1N[C@@H]1Br | 0.079 |

**C13H24N2O2 (±0.012 eV)**

| isomer | ΔH relative to the lowest isomer listed (eV) |
| --- | --- |
| CC(=O)N[C@@H]1CC[C@H](C(C)C)[C@@H](NC(C)=O)C1 | 0.000 |
| CC(=O)N[C@@H]1CC[C@@H](C(C)C)[C@@H](NC(C)=O)C1 | 0.010 |
| CC(=O)N[C@@H]1CC[C@@H](C(C)C)[C@H](NC(C)=O)C1 | 0.023 |
| CC(=O)N[C@@H]1CC[C@H](C(C)C)[C@H](NC(C)=O)C1 | 0.180 |

**C3H6BNO5 (±0.02 eV)**

| isomer | ΔH relative to the lowest isomer listed (eV) |
| --- | --- |
| O=N[C@@H](CB(O)O)C(=O)O | 0.000 |
| O=[N+]([O-])C/C(O)=C/B(O)O | 1.130 |
| O=[N+]([O-])CO/C=C\B(O)O | 1.794 |

**C13H12ClN (±0.011 eV)**

| isomer | ΔH relative to the lowest isomer listed (eV) |
| --- | --- |
| N#Cc1ccc(/C(=C\CCl)C2CC2)cc1 | 0.000 |
| N#Cc1ccc(/C(=C/CCl)C2CC2)cc1 | 0.015 |

**C10H13F (±0.009 eV)**

| isomer | ΔH relative to the lowest isomer listed (eV) |
| --- | --- |
| F/C=C/C=C/C=C/C1CCC1 | 0.000 |
| F/C=C/C=C\C=C\C1CCC1 | 0.053 |
| F/C=C/C=C/C=C\C1CCC1 | 0.055 |
| F/C=C/C=C\C=C/C1CCC1 | 0.116 |

**C4H6OS (±0.007 eV)**

| isomer | ΔH relative to the lowest isomer listed (eV) |
| --- | --- |
| CS/C=C/C=O | 0.000 |
| CS/C=C\C=O | 0.080 |